Acidities of CC(C)c1cccc2cc(S)[nH]c12 (calculated, isolated molecules, 298.15 K, ±2 kJ/mol)

ion formed: atom | deprotonation enthalpy (kJ/mol)
CC(C)c1cccc2cc([S-])[nH]c12: S | 1384.1
CC(C)c1cccc2cc(S)[n-]c12: N | 1426.1